## Isomers, computed (isolated molecules, 298.15 K)

### C9H19NO2 (±0.2 kcal/mol)

isomer: enthalpy above the lowest of these (kcal/mol)
C[C@@]1(O)CCC[C@@H](NO)CCC1: 0.0
C[C@@]1(O)CCC[C@H](NO)CCC1: 0.4

### C10H18OS (±0.2 kcal/mol)

C1CC[C@H]2CSCOCC[C@@H]2C1: 0.0
C1CC[C@H]2CSCOCC[C@H]2C1: 2.1

### C13H13F3N6S (±1 kcal/mol)

NN/C(=N\c1nnc[nH]1)[C@H]1SCc2ccccc2[C@@H]1C(F)(F)F: 0.0
CN[C@H]1CCc2ccc(/N=N/c3nnns3)cc2[C@@H]1C(F)(F)F: 40.4

### C8H12O3 (±0.5 kcal/mol)

CC(C)[C@H]1C[C@@H](C=O)OC1=O: 0.0
CC(=O)C[C@H](CC=O)C(C)=O: 5.7
C=C(O)[C@H]1CC[C@@H]1C(=O)OC: 22.8
COC(=O)/C=C\[C@H]1C[C@@H]1CO: 30.8
C=CCO[C@H](C=C)OC(C)=O: 32.0
C=C[C@H](O)C(=O)OCC1CC1: 33.7

### C8H12O3 (±0.2 kcal/mol)

CC(=O)C/C=C/[C@H](O)[C@H]1CO1: 0.0
CC(=O)C/C=C/[C@H](O)[C@@H]1CO1: 0.3
CC(=O)C/C=C\[C@H](O)[C@H]1CO1: 0.5
CC(=O)C/C=C\[C@H](O)[C@@H]1CO1: 0.5

### C4H7BO3 (±0.4 kcal/mol)

C=C[C@H](C=O)B(O)O: 0.0
O=CC/C=C/B(O)O: 0.7
OB(O)/C=C\[C@H]1CO1: 20.9

### C7H10O3S (±0.5 kcal/mol)

C=C(/C=C/C(C)=O)S(C)(=O)=O: 0.0
CC(=O)CC#CCS(C)(=O)=O: 13.3
C#CC[C@H](OC(C)=O)[S@@](C)=O: 20.0
C#C[C@H]1CO[C@H](S(C)(=O)=O)C1: 23.1
O=C(C[C@H]1CO1)SC[C@@H]1CO1: 24.4
C#CCCO/C=C/S(C)(=O)=O: 37.7

### C8H17N (±0.4 kcal/mol)

CC[C@@H]1CC[C@@H](N)CC1: 0.0
CC[C@H]1CCC[C@@H](N)C1: 0.0
C[C@H]1CCC[C@@H](CN)C1: 1.1
C[C@@H]1CC[C@@H](CN)CC1: 1.1
CC[C@H]1CC[C@@H](CN)C1: 7.5
CN(C)C1CCCCC1: 14.9
C[C@H]1CC[C@@H](N(C)C)C1: 16.9
CC(C)[C@H]1C[C@@H]1N(C)C: 34.6